Calculated conformers (gas phase, atoms numbered as in the SMILES, hydrogens last, machine-learned potential, ±0.1 kcal/mol)

C[Si](C)(C)c1nc(C#COB(O)[C@H]2C[C@@H](CO)[C@@H](O)N2)n[nH]1

| conformer | shape | energy above the lowest (kcal/mol) |
| --- | --- | --- |
| 1 | C1-Si2-C5-N6 -63°; C9-O10-B11-O12 -179°; O10-B11-O12-H32 179°; O10-B11-C13-C14 73°; C14-C15-C16-O17 -67°; hydrogen bond O12-H···N20 2.18 Å | 0.00 |
| 2 | C1-Si2-C5-N6 -62°; C9-O10-B11-O12 -5°; O10-B11-O12-H32 4°; O10-B11-C13-C14 -160°; C14-C15-C16-O17 172°; hydrogen bond O17-H···O19 2.27 Å | 0.30 |
| 3 | C1-Si2-C5-N6 -64°; C9-O10-B11-O12 179°; O10-B11-O12-H32 1°; O10-B11-C13-C14 -178°; C14-C15-C16-O17 58°; hydrogen bond O19-H···O17 2.11 Å | 3.07 |
| 4 | C1-Si2-C5-N6 178°; C9-O10-B11-O12 2°; O10-B11-O12-H32 180°; O10-B11-C13-C14 -54°; C14-C15-C16-O17 -67° | 6.61 |

Cc1ncc([C@H](C)[C@H]2CC[C@@H]2NC(=O)c2ccccc2)nn1

| conformer | shape | energy above the lowest (kcal/mol) |
| --- | --- | --- |
| 1 | C4-C5-C6-C7 37°; C5-C6-C8-C9 -168°; C10-C11-N12-C13 -60°; C11-N12-C13-O14 8°; N12-C13-C15-C16 -159° | 0.00 |
| 2 | C4-C5-C6-C7 43°; C5-C6-C8-C9 -52°; C10-C11-N12-C13 153°; C11-N12-C13-O14 0°; N12-C13-C15-C16 -22° | 1.25 |
| 3 | C4-C5-C6-C7 58°; C5-C6-C8-C9 -163°; C10-C11-N12-C13 117°; C11-N12-C13-O14 -7°; N12-C13-C15-C16 -22° | 2.23 |
| 4 | C4-C5-C6-C7 -137°; C5-C6-C8-C9 68°; C10-C11-N12-C13 172°; C11-N12-C13-O14 -3°; N12-C13-C15-C16 21° | 3.13 |
| 5 | C4-C5-C6-C7 -136°; C5-C6-C8-C9 -52°; C10-C11-N12-C13 -56°; C11-N12-C13-O14 1°; N12-C13-C15-C16 157° | 3.21 |

c1ccc2c(CCC[C@H]3CCCN3)csc2c1

| conformer | shape | energy above the lowest (kcal/mol) |
| --- | --- | --- |
| 1 | C4-C5-C6-C7 -73°; C5-C6-C7-C8 173°; C6-C7-C8-C9 -59°; C7-C8-C9-C10 -172° | 0.00 |
| 2 | C4-C5-C6-C7 -71°; C5-C6-C7-C8 -60°; C6-C7-C8-C9 -60°; C7-C8-C9-C10 -176° | 0.66 |
| 3 | C4-C5-C6-C7 71°; C5-C6-C7-C8 61°; C6-C7-C8-C9 179°; C7-C8-C9-C10 175° | 0.75 |
| 4 | C4-C5-C6-C7 67°; C5-C6-C7-C8 61°; C6-C7-C8-C9 69°; C7-C8-C9-C10 163° | 0.75 |
| 5 | C4-C5-C6-C7 -95°; C5-C6-C7-C8 62°; C6-C7-C8-C9 -176°; C7-C8-C9-C10 179° | 0.95 |

N#CC[C@H]1C=CCC[C@H]1[N+](=O)[O-]

| conformer | shape | energy above the lowest (kcal/mol) |
| --- | --- | --- |
| 1 | C2-C3-C4-C5 55°; C8-C9-N10-O11 -163° | 0.00 |
| 2 | C2-C3-C4-C5 -55°; C8-C9-N10-O11 -166° | 0.60 |
| 3 | C2-C3-C4-C5 179°; C8-C9-N10-O11 -75° | 1.09 |
| 4 | C2-C3-C4-C5 154°; C8-C9-N10-O11 -148° | 2.61 |
| 5 | C2-C3-C4-C5 -47°; C8-C9-N10-O11 -149° | 4.33 |

N#CC[C@H]1C=CCC[C@@H]1[N+](=O)[O-]

| conformer | shape | energy above the lowest (kcal/mol) |
| --- | --- | --- |
| 1 | C2-C3-C4-C5 -59°; C8-C9-N10-O11 -59° | 0.00 |
| 2 | C2-C3-C4-C5 61°; C8-C9-N10-O11 122° | 0.14 |
| 3 | C2-C3-C4-C5 174°; C8-C9-N10-O11 -122° | 1.37 |
| 4 | C2-C3-C4-C5 -65°; C8-C9-N10-O11 9° | 1.81 |
| 5 | C2-C3-C4-C5 176°; C8-C9-N10-O11 -77° | 2.54 |

CC(C)(C)C(=O)C(=O)c1ccc(C#N)cc1

| conformer | shape | energy above the lowest (kcal/mol) |
| --- | --- | --- |
| 1 | C1-C2-C5-O6 -142°; C2-C5-C7-O8 57°; C5-C7-C9-C10 180° | 0.00 |
| 2 | C1-C2-C5-O6 -37°; C2-C5-C7-O8 -74°; C5-C7-C9-C10 -175° | 1.12 |